**Reaction enthalpies from bond strengths, calculated (isolated molecules, 298.15 K, bond dissociation enthalpies in kcal/mol, ±0.5 kcal/mol)**

CC(C)C(C)(C)C[N+](=O)[O-] + hydrogen, [H][H] -> methane, C + CCC(C)(C)C[N+](=O)[O-]; broken C-C in CC(C)C(C)(C)C[N+](=O)[O-] 86.2, H-H in hydrogen, [H][H] 104.1; formed C-H in methane, C 104.7, C-H in CCC(C)(C)C[N+](=O)[O-] 99.0; ΔH 190.3 - 203.7 = -13.4 kcal/mol

CC(C)CC(C)(C)C(=O)O + hydrogen chloride, Cl -> chloromethane, CCl + CC(C)CC(C)C(=O)O; broken C-C in CC(C)CC(C)(C)C(=O)O 78.4, Cl-H in hydrogen chloride, Cl 103.0; formed C-Cl in chloromethane, CCl 83.6, C-H in CC(C)CC(C)C(=O)O 89.5; ΔH 181.4 - 173.1 = 8.3 kcal/mol